## Enthalpies of homolysis (calculated, gas phase, 298.15 K, ±1.9 kJ/mol)

### CCCCCOC

bond,radicals formed,enthalpy of homolysis (kJ/mol)
C-C,methyl radical ([CH3]) + [CH2]CCCOC,374
C-C,ethyl radical ([CH2]C) + [CH2]CCOC,371
C-C,[CH2]CC + [CH2]COC,375
C-C,[CH2]CCC + [CH2]OC,361
C-O,[CH2]CCCC + methoxy radical (C[O]),359
C-O,CCCCC[O] + methyl radical ([CH3]),350
C-H,[CH2]CCCCOC + hydrogen atom ([H]),424
C-H,C[CH]CCCOC + hydrogen atom ([H]),414
C-H,CC[CH]CCOC + hydrogen atom ([H]),415
C-H,CCC[CH]COC + hydrogen atom ([H]),418
C-H,CCCC[CH]OC + hydrogen atom ([H]),398
C-H,[CH2]OCCCCC + hydrogen atom ([H]),402

### CCCCCS

bond,radicals formed,enthalpy of homolysis (kJ/mol)
C-C,methyl radical ([CH3]) + [CH2]CCCS,374
C-C,ethyl radical ([CH2]C) + [CH2]CCS,370
C-C,[CH2]CC + [CH2]CS,369
C-C,[CH2]CCC + [CH2]S,348
C-S,[CH2]CCCC + sulfanyl radical ([SH]),313
C-H,[CH2]CCCCS + hydrogen atom ([H]),424
C-H,C[CH]CCCS + hydrogen atom ([H]),413
C-H,CC[CH]CCS + hydrogen atom ([H]),415
C-H,CCC[CH]CS + hydrogen atom ([H]),409
C-H,CCCC[CH]S + hydrogen atom ([H]),393
S-H,CCCCC[S] + hydrogen atom ([H]),363

### CCCCC[N+](=O)[O-]

bond,radicals formed,enthalpy of homolysis (kJ/mol)
C-C,methyl radical ([CH3]) + [CH2]CCC[N+](=O)[O-],375
C-C,ethyl radical ([CH2]C) + [CH2]CC[N+](=O)[O-],373
C-C,[CH2]CC + [CH2]C[N+](=O)[O-],380
C-C,[CH2]CCC + [CH2][N+](=O)[O-],381
C-H,[CH2]CCCC[N+](=O)[O-] + hydrogen atom ([H]),427
C-H,C[CH]CCC[N+](=O)[O-] + hydrogen atom ([H]),413
C-H,CC[CH]CC[N+](=O)[O-] + hydrogen atom ([H]),416
C-H,CCC[CH]C[N+](=O)[O-] + hydrogen atom ([H]),417
C-H,CCCC[CH][N+](=O)[O-] + hydrogen atom ([H]),403
C-N,[CH2]CCCC + O=[N+][O-],262

### CCCCNC(C)=O

bond,radicals formed,enthalpy of homolysis (kJ/mol)
C-C,methyl radical ([CH3]) + [CH2]CCNC(C)=O,374
C-C,ethyl radical ([CH2]C) + [CH2]CNC(C)=O,374
C-C,[CH2]CC + [CH2]NC(C)=O,348
C-N,[CH2]CCC + CC([NH])=O,400
C-N,CCCC[NH] + acetyl radical (C[C]=O),402
C-C,CCCCN[C]=O + methyl radical ([CH3]),369
C-H,[CH2]CCCNC(C)=O + hydrogen atom ([H]),424
C-H,C[CH]CCNC(C)=O + hydrogen atom ([H]),413
C-H,CC[CH]CNC(C)=O + hydrogen atom ([H]),417
C-H,CCC[CH]NC(C)=O + hydrogen atom ([H]),391
N-H,CCCC[N]C(C)=O + hydrogen atom ([H]),447
C-H,[CH2]C(=O)NCCCC + hydrogen atom ([H]),412